# Computed bond strengths (gas phase, 298.15 K, from a machine-learned potential, ±0.5 kcal/mol)

## NCC1COC(C2CC2)C1

bond: radicals formed; bond dissociation enthalpy (kcal/mol)
C-H: NCC1COC(C2[CH]C2)C1 + [H] (hydrogen atom); 109.3
C-H: NCC1COC([C]2CC2)C1 + [H] (hydrogen atom); 107.3
N-H: [NH]CC1COC(C2CC2)C1 + [H] (hydrogen atom); 100.1
C-H: NCC1[CH]C(C2CC2)OC1 + [H] (hydrogen atom); 99.7
C-H: NC[C]1COC(C2CC2)C1 + [H] (hydrogen atom); 97.2
C-C: NCC1C[CH]OC1 + [CH]1CC1; 95.0
C-H: NCC1[CH]OC(C2CC2)C1 + [H] (hydrogen atom); 93.7
C-H: N[CH]C1COC(C2CC2)C1 + [H] (hydrogen atom); 91.8
C-H: NCC1CO[C](C2CC2)C1 + [H] (hydrogen atom); 91.6
C-N: [NH2] (amino radical) + [CH2]C1COC(C2CC2)C1; 85.7
C-C: [CH2]N + [CH]1COC(C2CC2)C1; 80.7

## NCC1COC(C=O)C1

N-H: [NH]CC1COC(C=O)C1 + [H] (hydrogen atom); 99.9
C-H: NCC1[CH]C(C=O)OC1 + [H] (hydrogen atom); 98.3
C-H: NC[C]1COC(C=O)C1 + [H] (hydrogen atom); 97.2
C-H: NCC1[CH]OC(C=O)C1 + [H] (hydrogen atom); 94.2
C-H: N[CH]C1COC(C=O)C1 + [H] (hydrogen atom); 92.0
C-H: NCC1COC([C]=O)C1 + [H] (hydrogen atom); 89.1
C-N: [NH2] (amino radical) + [CH2]C1COC(C=O)C1; 85.5
C-C: [CH2]N + O=CC1C[CH]CO1; 81.1
C-H: NCC1CO[C](C=O)C1 + [H] (hydrogen atom); 78.1
C-C: NCC1C[CH]OC1 + [CH]=O (formyl radical); 77.8